Electron affinities of radicals (computed, isolated molecules, 298.15 K, from a machine-learned potential, ±0.5 kcal/mol)

radical: anion; electron affinity (kcal/mol)
CS(=O)c1ccc(C[NH])cc1: CS(=O)c1ccc(C[NH-])cc1; 29.7
[CH2]S(=O)c1ccc(N)cc1: [CH2-]S(=O)c1ccc(N)cc1; 43.6
[CH2]S(=O)c1ccc(Cc2ccccc2)cc1: [CH2-]S(=O)c1ccc(Cc2ccccc2)cc1; 46.7
[CH2]S(=O)c1ccc(CN)cc1: [CH2-]S(=O)c1ccc(CN)cc1; 47.2
CS(=O)c1ccc([NH])cc1: CS(=O)c1ccc([NH-])cc1; 51.6